Calculated tautomeric equilibria (gas phase, 298.15 K, from a machine-learned potential, ±0.4 kcal/mol)

tautomer A: tautomer B | ΔH (A to B) (kcal/mol) | ΔG (A to B) (kcal/mol)
O=[N+]([O-])CCCCO: [O-][N+](O)=CCCCO | 12.0 | 11.0
O=[N+]([O-])CCCS: [O-][N+](O)=CCCS | 11.9 | 11.4
CC(=O)CCC(C)Br: CC(O)=CCC(C)Br | 10.8 | 11.3
CC(=O)CCC(C)Br: C=C(O)CCC(C)Br | 12.1 | 12.7
CC(Br)CCC(=O)O: CC(Br)CC=C(O)O | 24.7 | 24.9
CCC(Br)C(=O)OC: CCC(Br)=C(O)OC | 28.2 | 27.5
CCC(Br)C(C)=O: CCC(Br)=C(C)O | 8.0 | 8.3
CCC(Br)C(C)=O: C=C(O)C(Br)CC | 10.5 | 11.2
CCC(Br)CC(C)=O: CCC(Br)C=C(C)O | 9.0 | 9.5
CCC(Br)CC(C)=O: C=C(O)CC(Br)CC | 11.9 | 12.9
COC(=O)CCCBr: COC(O)=CCCBr | 28.5 | 27.6